Bond lengths and angles (computed, gas phase, atoms numbered as in the SMILES, hydrogens last):

**CC(=O)c1nc2ccc(N(C)C)cc2[nH]1**

bond	length (Å)
C1-C2	1.498
C2=O3	1.218
C2-C4	1.473
C4:N5	1.313
N5:C6	1.380
C6:C7	1.398
C7:C8	1.377
C8:C9	1.426
C9-N10	1.389
N10-C11	1.450
N10-C12	1.446
C9:C13	1.397
C13:C14	1.394
C14:N15	1.370
N15:C4	1.369
C14:C6	1.405
C1-H16	1.088
C1-H17	1.085
C1-H18	1.089
C7-H19	1.080
C8-H20	1.078
C11-H21	1.096
C11-H22	1.086
C11-H23	1.088
C12-H24	1.097
C12-H25	1.089
C12-H26	1.086
C13-H27	1.078
N15-H28	1.005

angle	value (degrees)
C1-C2-O3	123.7
C1-C2-C4	117.2
O3-C2-C4	119.1
C2-C4-N5	126.5
C2-C4-N15	120.2
N5-C4-N15	113.4
C4-N5-C6	104.3
N5-C6-C7	130.4
N5-C6-C14	110.7
C7-C6-C14	118.9
C6-C7-C8	118.5
C7-C8-C9	122.4
C8-C9-N10	119.7
C8-C9-C13	119.4

**CC(=O)c1nc2ccc(N)cc2[nH]1**

bond	length (Å)
C1-C2	1.498
C2=O3	1.218
C2-C4	1.474
C4:N5	1.312
N5:C6	1.380
C6:C7	1.399
C7:C8	1.378
C8:C9	1.417
C9-N10	1.397
C9:C11	1.388
C11:C12	1.394
C12:N13	1.369
N13:C4	1.370
C12:C6	1.407
C1-H14	1.085
C1-H15	1.089
C1-H16	1.089
C7-H17	1.080
C8-H18	1.082
N10-H19	1.006
N10-H20	1.006
C11-H21	1.081
N13-H22	1.005

angle	value (degrees)
C1-C2-O3	123.7
C1-C2-C4	117.2
O3-C2-C4	119.0
C2-C4-N5	126.5
C2-C4-N13	120.1
N5-C4-N13	113.4
C4-N5-C6	104.4
N5-C6-C7	130.0
N5-C6-C12	110.5
C7-C6-C12	119.4
C6-C7-C8	118.2
C7-C8-C9	121.9
C8-C9-N10	118.8
C8-C9-C11	120.7

**CC(=O)c1nc2ccc([N+](=O)[O-])cc2[nH]1**

bond	length (Å)
C1-C2	1.495
C2=O3	1.215
C2-C4	1.483
C4:N5	1.313
N5:C6	1.379
C6:C7	1.398
C7:C8	1.380
C8:C9	1.403
C9-N10	1.469
N10=O11	1.223
N10-O12	1.221
C9:C13	1.381
C13:C14	1.390
C14:N15	1.370
N15:C4	1.363
C14:C6	1.411
C1-H16	1.089
C1-H17	1.085
C1-H18	1.089
C7-H19	1.079
C8-H20	1.078
C13-H21	1.078
N15-H22	1.006

angle	value (degrees)
C1-C2-O3	124.4
C1-C2-C4	117.2
O3-C2-C4	118.4
C2-C4-N5	126.4
C2-C4-N15	119.8
N5-C4-N15	113.8
C4-N5-C6	104.3
N5-C6-C7	129.4
N5-C6-C14	110.3
C7-C6-C14	120.3
C6-C7-C8	118.0
C7-C8-C9	119.9
C8-C9-N10	118.2
C8-C9-C13	124.2

**CC(=O)c1nc2ccccc2[nH]1**

bond	length (Å)
C1-C2	1.497
C2=O3	1.217
C2-C4	1.479
C4:N5	1.312
N5:C6	1.382
C6:C7	1.399
C7:C8	1.382
C8:C9	1.409
C9:C10	1.383
C10:C11	1.395
C11:N12	1.371
N12:C4	1.365
C11:C6	1.409
C1-H13	1.089
C1-H14	1.085
C1-H15	1.089
C7-H16	1.080
C8-H17	1.080
C9-H18	1.081
C10-H19	1.080
N12-H20	1.005

angle	value (degrees)
C1-C2-O3	124.0
C1-C2-C4	117.2
O3-C2-C4	118.8
C2-C4-N5	126.3
C2-C4-N12	120.0
N5-C4-N12	113.7
C4-N5-C6	104.3
N5-C6-C7	129.5
N5-C6-C11	110.3
C7-C6-C11	120.2
C6-C7-C8	117.7
C7-C8-C9	121.5
C8-C9-C10	121.8
C9-C10-C11	116.5

**CC(C)(C)c1ccc2nc[nH]c2c1**

bond	length (Å)
C1-C2	1.527
C2-C3	1.533
C2-C4	1.533
C2-C5	1.526
C5:C6	1.416
C6:C7	1.382
C7:C8	1.396
C8:N9	1.388
N9:C10	1.304
C10:N11	1.370
N11:C12	1.379
C12:C13	1.395
C13:C5	1.389
C12:C8	1.399
C1-H14	1.090
C1-H15	1.090
C1-H16	1.090
C3-H17	1.089
C3-H18	1.091
C3-H19	1.090
C4-H20	1.091
C4-H21	1.089
C4-H22	1.090
C6-H23	1.081
C7-H24	1.080
C10-H25	1.077
N11-H26	1.002
C13-H27	1.080

angle	value (degrees)
C1-C2-C3	108.2
C1-C2-C4	108.2
C1-C2-C5	112.2
C3-C2-C4	109.3
C3-C2-C5	109.5
C4-C2-C5	109.5
C2-C5-C6	118.8
C2-C5-C13	122.1
C6-C5-C13	119.1
C5-C6-C7	122.9
C6-C7-C8	117.9
C7-C8-N9	130.2
C7-C8-C12	119.2
N9-C8-C12	110.7

**CC(C)(C)c1nc2ccc(Cl)cc2[nH]1**

bond	length (Å)
C1-C2	1.532
C2-C3	1.532
C2-C4	1.524
C2-C5	1.503
C5:N6	1.307
N6:C7	1.387
C7:C8	1.394
C8:C9	1.386
C9:C10	1.402
C10-Cl11	1.735
C10:C12	1.385
C12:C13	1.391
C13:N14	1.376
N14:C5	1.377
C13:C7	1.404
C1-H15	1.089
C1-H16	1.091
C1-H17	1.090
C3-H18	1.091
C3-H19	1.089
C3-H20	1.090
C4-H21	1.090
C4-H22	1.088
C4-H23	1.088
C8-H24	1.080
C9-H25	1.079
C12-H26	1.080
N14-H27	1.002

angle	value (degrees)
C1-C2-C3	109.6
C1-C2-C4	109.6
C1-C2-C5	109.3
C3-C2-C4	109.6
C3-C2-C5	109.4
C4-C2-C5	109.3
C2-C5-N6	126.0
C2-C5-N14	121.5
N6-C5-N14	112.5
C5-N6-C7	105.2
N6-C7-C8	129.8
N6-C7-C13	110.3
C8-C7-C13	119.9
C7-C8-C9	118.2